Vibrations, calculated (gas phase, harmonic)

C=C[C@H](Cc1ccccc1)S/C=C/[S@](C)=O, C13H16OS2:

Vibrational wavenumbers, cm⁻¹: 34, 40, 50, 66, 71, 88, 102, 108, 183, 207, 222, 234, 248, 271, 324, 334, 353, 364, 390, 409, 483, 493, 526, 584, 618, 628, 690, 710, 728, 749, 766, 769, 835, 853, 856, 919, 943, 947, 953, 963, 972, 979, 985, 1001, 1004, 1019, 1024, 1050, 1094, 1112, 1141, 1168, 1174, 1184, 1200, 1235, 1251, 1294, 1304, 1327, 1330, 1335, 1357, 1380, 1453, 1456, 1470, 1484, 1492, 1534, 1614, 1633, 1654, 1687, 3029, 3037, 3041, 3089, 3148, 3149, 3156, 3158, 3163, 3167, 3172, 3185, 3186, 3198, 3210, 3248
Zero-point energy: 675.0 kJ/mol
Entropy at 298.15 K (vibrations below 60 cm^-1 counted as 60): 558.4 J/(mol K)
Rotational constants (GHz): 0.631, 0.318, 0.245

C=C[C@H](Cc1ccccc1)S/C=C/[S@@](C)=O, C13H16OS2:

Vibrational wavenumbers, cm⁻¹: 23, 39, 46, 58, 67, 72, 81, 113, 169, 206, 211, 227, 249, 278, 296, 331, 342, 360, 384, 408, 440, 492, 512, 591, 628, 648, 690, 710, 721, 750, 754, 769, 836, 856, 856, 920, 937, 944, 949, 951, 975, 980, 985, 1004, 1015, 1019, 1043, 1051, 1100, 1111, 1146, 1167, 1174, 1185, 1200, 1236, 1251, 1292, 1302, 1322, 1327, 1334, 1354, 1373, 1453, 1461, 1470, 1482, 1489, 1534, 1614, 1633, 1654, 1691, 3031, 3039, 3062, 3086, 3142, 3147, 3150, 3152, 3159, 3164, 3173, 3183, 3184, 3196, 3207, 3241
Zero-point energy: 673.8 kJ/mol
Entropy at 298.15 K (vibrations below 60 cm^-1 counted as 60): 565.8 J/(mol K)
Rotational constants (GHz): 0.563, 0.326, 0.248

C=C[C@H](Cc1ccccc1)S/C=C\[S@](C)=O, C13H16OS2:

Vibrational wavenumbers, cm⁻¹: 30, 38, 50, 58, 78, 89, 100, 127, 142, 210, 221, 230, 254, 290, 318, 344, 353, 369, 411, 449, 492, 512, 543, 588, 617, 628, 678, 689, 711, 719, 745, 766, 834, 850, 857, 919, 928, 945, 952, 961, 972, 979, 985, 1001, 1006, 1019, 1024, 1051, 1093, 1100, 1139, 1152, 1174, 1180, 1201, 1235, 1250, 1299, 1317, 1330, 1332, 1336, 1358, 1377, 1452, 1456, 1471, 1486, 1492, 1534, 1602, 1632, 1653, 1688, 3029, 3032, 3039, 3092, 3148, 3150, 3153, 3156, 3158, 3166, 3174, 3176, 3186, 3199, 3212, 3248
Zero-point energy: 674.6 kJ/mol
Entropy at 298.15 K (vibrations below 60 cm^-1 counted as 60): 557.3 J/(mol K)
Rotational constants (GHz): 0.566, 0.366, 0.254

C=C[C@H](Cl)S/C=C\C#N, C6H6ClNS:

Vibrational wavenumbers, cm⁻¹: 21, 73, 80, 100, 162, 253, 273, 294, 325, 409, 517, 532, 578, 661, 702, 737, 785, 810, 936, 958, 964, 975, 1009, 1093, 1207, 1232, 1268, 1322, 1374, 1445, 1616, 1689, 2269, 3100, 3161, 3172, 3190, 3218, 3259
Zero-point energy: 273.8 kJ/mol
Entropy at 298.15 K (vibrations below 60 cm^-1 counted as 60): 421.1 J/(mol K)
Rotational constants (GHz): 2.365, 0.609, 0.571

C=C[C@H](Cl)S/C=C\C(F)F, C6H7ClF2S:

Vibrational wavenumbers, cm⁻¹: 26, 29, 50, 83, 112, 141, 251, 261, 284, 333, 394, 428, 501, 537, 615, 647, 722, 752, 768, 831, 956, 963, 970, 1010, 1071, 1093, 1143, 1157, 1215, 1226, 1256, 1318, 1344, 1384, 1426, 1460, 1668, 1689, 3107, 3121, 3153, 3174, 3180, 3198, 3249
Zero-point energy: 312.8 kJ/mol
Entropy at 298.15 K (vibrations below 60 cm^-1 counted as 60): 452.1 J/(mol K)
Rotational constants (GHz): 1.881, 0.400, 0.363

C=C[C@H](Cl)S/C=C\P(C)C, C7H12ClPS:

Vibrational wavenumbers, cm⁻¹: 19, 24, 65, 75, 100, 148, 190, 208, 217, 223, 253, 272, 282, 370, 431, 514, 547, 580, 672, 676, 699, 725, 756, 784, 819, 830, 890, 934, 949, 952, 965, 969, 1009, 1093, 1171, 1228, 1267, 1314, 1321, 1326, 1342, 1445, 1466, 1467, 1476, 1481, 1600, 1689, 3024, 3027, 3096, 3113, 3113, 3115, 3130, 3131, 3158, 3170, 3170, 3256
Zero-point energy: 450.6 kJ/mol
Entropy at 298.15 K (vibrations below 60 cm^-1 counted as 60): 488.1 J/(mol K)
Rotational constants (GHz): 1.767, 0.362, 0.338